Reaction energies, calculated (gas phase, 298.15 K, ±3 kJ/mol):

reaction: reaction enthalpy (kJ/mol)
- CCC(=O)NCS(C)(=O)=O + methane, C -> propane, CCC + CS(=O)(=O)CNC=O: 40
- CCC(=O)NCS(C)(=O)=O + chlorine, ClCl -> CC(Cl)C(=O)NCS(C)(=O)=O + hydrogen chloride, Cl: -121
- CCC(=O)NCS(C)(=O)=O + chlorine, ClCl -> CCC(=O)NC(Cl)S(C)(=O)=O + hydrogen chloride, Cl: -105
- CCC(=O)NCS(C)(=O)=O + water, O -> propionic acid, CCC(=O)O + CS(=O)(=O)CN: 21
- Nc1cncc(CO)c1 + nitric acid, O[N+](=O)[O-] -> Nc1cc(CO)cnc1[N+](=O)[O-] + water, O: -130
- Nc1cncc(CO)c1 + chlorine, ClCl -> Nc1cncc(C(O)Cl)c1 + hydrogen chloride, Cl: -137
- Nc1cncc(CO)c1 -> Nc1cncc(C=O)c1 + hydrogen, [H][H]: 60
- Nc1cncc(CO)c1 + methane, C -> methanol, CO + Cc1cncc(N)c1: 20
- NCc1nccc([N+](=O)[O-])n1 + nitric acid, O[N+](=O)[O-] -> NCc1nc([N+](=O)[O-])cc([N+](=O)[O-])n1 + water, O: -99
- NCc1nccc([N+](=O)[O-])n1 + methane, C -> methylamine, CN + Cc1nccc([N+](=O)[O-])n1: 17
- NCc1nccc([N+](=O)[O-])n1 + chlorine, ClCl -> NC(Cl)c1nccc([N+](=O)[O-])n1 + hydrogen chloride, Cl: -138
- NCc1nccc([N+](=O)[O-])n1 + 3 hydrogen, [H][H] -> NCc1nccc(N)n1 + 2 water, O: -512
- NC(C(=O)NCS)C(F)(F)F + methane, C -> CC(N)C(F)(F)F + O=CNCS: 20
- NC(C(=O)NCS)C(F)(F)F + water, O -> NC(C(=O)O)C(F)(F)F + NCS: 33
- NC(C(=O)NCS)C(F)(F)F + chlorine, ClCl -> NC(Cl)(C(=O)NCS)C(F)(F)F + hydrogen chloride, Cl: -112
- NC(C(=O)NCS)C(F)(F)F + methane, C -> CC(=O)NCS + NCC(F)(F)F: 4
- Cc1ccc(CC(O)C#N)cc1 + chlorine, ClCl -> Cc1ccc(CC(O)C#N)c(Cl)c1 + hydrogen chloride, Cl: -122
- Cc1ccc(CC(O)C#N)cc1 + nitric acid, O[N+](=O)[O-] -> Cc1ccc(CC(O)C#N)cc1[N+](=O)[O-] + water, O: -117
- Cc1ccc(CC(O)C#N)cc1 -> Cc1ccc(C=CC#N)cc1 + water, O: 18
- Cc1ccc(CC(O)C#N)cc1 + water, O -> Cc1ccc(CC(O)C(N)=O)cc1: -95
- NC(=O)COC(=O)NCCl + chlorine, ClCl -> NC(=O)C(Cl)OC(=O)NCCl + hydrogen chloride, Cl: -103
- NC(=O)COC(=O)NCCl + chlorine, ClCl -> NC(=O)COC(=O)NC(Cl)Cl + hydrogen chloride, Cl: -102
- NC(=O)COC(=O)NCCl + methane, C -> acetamide, CC(N)=O + COC(=O)NCCl: 14
- NC(=O)COC(=O)NCCl + water, O -> NC(=O)COC(=O)O + NCCl: 19